## Bond strengths (calculated, gas phase, 298.15 K, some bonds left out, from a machine-learned potential, ±0.6 kcal/mol)

### CC(=O)Nc1ncccc1S

| bond | radicals formed | bond dissociation enthalpy (kcal/mol) |
| --- | --- | --- |
| C-C | [CH3] (methyl radical) + O=[C]Nc1ncccc1S | 89.1 |
| C-N | C[C]=O (acetyl radical) + [NH]c1ncccc1S | 80.0 |
| C-N | CC([NH])=O + Sc1[c]nccc1 | 108.3 |
| C-S | CC(=O)Nc1[c]cccn1 + [SH] (sulfanyl radical) | 86.4 |
| C-H | [CH2]C(=O)Nc1ncccc1S + [H] (hydrogen atom) | 98.1 |
| N-H | CC(=O)[N]c1ncccc1S + [H] (hydrogen atom) | 97.3 |
| C-H | CC(=O)Nc1n[c]ccc1S + [H] (hydrogen atom) | 108.3 |
| C-H | CC(=O)Nc1nc[c]cc1S + [H] (hydrogen atom) | 114.1 |
| C-H | CC(=O)Nc1ncc[c]c1S + [H] (hydrogen atom) | 113.3 |
| S-H | CC(=O)Nc1ncccc1[S] + [H] (hydrogen atom) | 77.9 |

### CC(C)c1cccc(S(=O)(=O)NCN)c1

| bond | radicals formed | bond dissociation enthalpy (kcal/mol) |
| --- | --- | --- |
| C-C | [CH3] (methyl radical) + C[CH]c1cccc(S(=O)(=O)NCN)c1 | 76.8 |
| C-C | C[CH]C (isopropyl radical) + NCNS(=O)(=O)c1c[c]ccc1 | 101.9 |
| C-S | CC(C)c1c[c]ccc1 + NCN[S](=O)=O | 83.9 |
| N-S | CC(C)c1cccc([S](=O)=O)c1 + [NH]CN | 73.1 |
| C-N | CC(C)c1cccc(S([NH])(=O)=O)c1 + [CH2]N | 87.0 |
| C-N | [CH2]NS(=O)(=O)c1cccc(C(C)C)c1 + [NH2] (amino radical) | 83.5 |
| C-H | [CH2]C(C)c1cccc(S(=O)(=O)NCN)c1 + [H] (hydrogen atom) | 101.9 |
| C-H | C[C](C)c1cccc(S(=O)(=O)NCN)c1 + [H] (hydrogen atom) | 86.8 |
| C-H | CC(C)c1[c]ccc(S(=O)(=O)NCN)c1 + [H] (hydrogen atom) | 112.9 |
| C-H | CC(C)c1c[c]cc(S(=O)(=O)NCN)c1 + [H] (hydrogen atom) | 112.9 |
| C-H | CC(C)c1cc[c]c(S(=O)(=O)NCN)c1 + [H] (hydrogen atom) | 114.5 |
| N-H | CC(C)c1cccc(S(=O)(=O)[N]CN)c1 + [H] (hydrogen atom) | 100.7 |
| C-H | CC(C)c1cccc(S(=O)(=O)N[CH]N)c1 + [H] (hydrogen atom) | 93.0 |
| N-H | CC(C)c1cccc(S(=O)(=O)NC[NH])c1 + [H] (hydrogen atom) | 101.6 |
| C-H | CC(C)c1[c]c(S(=O)(=O)NCN)ccc1 + [H] (hydrogen atom) | 113.4 |

### C=CC(=O)CF

| bond | radicals formed | bond dissociation enthalpy (kcal/mol) |
| --- | --- | --- |
| C-C | [CH]=C (vinyl radical) + O=[C]CF | 96.2 |
| C-C | C=C[C]=O + [CH2]F | 82.4 |
| C-F | [CH2]C(=O)C=C + [F] (fluorine atom) | 104.0 |
| C-H | [CH]=CC(=O)CF + [H] (hydrogen atom) | 111.8 |
| C-H | C=[C]C(=O)CF + [H] (hydrogen atom) | 107.8 |
| C-H | C=CC(=O)[CH]F + [H] (hydrogen atom) | 90.2 |

### CN(c1cccc(S)c1)c1ccc2c(S(C)(=O)=O)nccc2c1

| bond | radicals formed | bond dissociation enthalpy (kcal/mol) |
| --- | --- | --- |
| C-N | [CH3] (methyl radical) + CS(=O)(=O)c1nccc2cc([N]c3cccc(S)c3)ccc12 | 68.5 |
| C-N | C[N]c1ccc2c(S(C)(=O)=O)nccc2c1 + Sc1c[c]ccc1 | 88.3 |
| C-S | CN(c1c[c]ccc1)c1ccc2c(S(C)(=O)=O)nccc2c1 + [SH] (sulfanyl radical) | 87.5 |
| C-N | C[N]c1cccc(S)c1 + CS(=O)(=O)c1nccc2c[c]ccc12 | 89.0 |
| C-S | CN(c1cccc(S)c1)c1ccc2[c]nccc2c1 + C[S](=O)=O | 75.3 |
| C-S | CN(c1cccc(S)c1)c1ccc2c([S](=O)=O)nccc2c1 + [CH3] (methyl radical) | 73.7 |
| C-H | [CH2]N(c1cccc(S)c1)c1ccc2c(S(C)(=O)=O)nccc2c1 + [H] (hydrogen atom) | 90.6 |
| C-H | CN(c1[c]ccc(S)c1)c1ccc2c(S(C)(=O)=O)nccc2c1 + [H] (hydrogen atom) | 113.4 |
| C-H | CN(c1c[c]cc(S)c1)c1ccc2c(S(C)(=O)=O)nccc2c1 + [H] (hydrogen atom) | 112.7 |
| C-H | CN(c1cc[c]c(S)c1)c1ccc2c(S(C)(=O)=O)nccc2c1 + [H] (hydrogen atom) | 113.5 |
| S-H | CN(c1cccc([S])c1)c1ccc2c(S(C)(=O)=O)nccc2c1 + [H] (hydrogen atom) | 80.8 |
| C-H | CN(c1[c]c(S)ccc1)c1ccc2c(S(C)(=O)=O)nccc2c1 + [H] (hydrogen atom) | 113.2 |
| C-H | CN(c1[c]cc2c(S(C)(=O)=O)nccc2c1)c1cccc(S)c1 + [H] (hydrogen atom) | 112.5 |
| C-H | CN(c1cccc(S)c1)c1c[c]c2c(S(C)(=O)=O)nccc2c1 + [H] (hydrogen atom) | 114.0 |
| C-H | [CH2]S(=O)(=O)c1nccc2cc(N(C)c3cccc(S)c3)ccc12 + [H] (hydrogen atom) | 105.2 |
| C-H | CN(c1cccc(S)c1)c1ccc2c(S(C)(=O)=O)n[c]cc2c1 + [H] (hydrogen atom) | 109.6 |
| C-H | CN(c1cccc(S)c1)c1ccc2c(S(C)(=O)=O)nc[c]c2c1 + [H] (hydrogen atom) | 113.8 |
| C-H | CN(c1[c]c2ccnc(S(C)(=O)=O)c2cc1)c1cccc(S)c1 + [H] (hydrogen atom) | 113.5 |

### CS(=O)(=O)N1CCC(C=O)C1

| bond | radicals formed | bond dissociation enthalpy (kcal/mol) |
| --- | --- | --- |
| C-S | [CH3] (methyl radical) + O=CC1CCN([S](=O)=O)C1 | 74.6 |
| N-S | C[S](=O)=O + O=CC1CC[N]C1 | 70.2 |
| C-C | CS(=O)(=O)N1C[CH]CC1 + [CH]=O (formyl radical) | 82.3 |
| C-H | CS(=O)(=O)N1[CH]CC(C=O)C1 + [H] (hydrogen atom) | 92.6 |
| C-H | CS(=O)(=O)N1C[CH]C(C=O)C1 + [H] (hydrogen atom) | 99.6 |
| C-H | CS(=O)(=O)N1CC[C](C=O)C1 + [H] (hydrogen atom) | 89.6 |
| C-H | CS(=O)(=O)N1CCC([C]=O)C1 + [H] (hydrogen atom) | 90.1 |
| C-H | CS(=O)(=O)N1[CH]C(C=O)CC1 + [H] (hydrogen atom) | 92.0 |

### C=C(C)C1C=CCCC1[Si](C)(C)C

| bond | radicals formed | bond dissociation enthalpy (kcal/mol) |
| --- | --- | --- |
| C-C | C=[C]C1C=CCCC1[Si](C)(C)C + [CH3] (methyl radical) | 99.6 |
| C-C | C=[C]C + C[Si](C)(C)C1[CH]C=CCC1 | 80.4 |
| C-Si | C=C(C)C1[CH]CCC=C1 + C[Si](C)C | 87.1 |
| C-Si | C=C(C)C1C=CCCC1[Si](C)C + [CH3] (methyl radical) | 92.4 |
| C-H | [CH]=C(C)C1C=CCCC1[Si](C)(C)C + [H] (hydrogen atom) | 111.9 |
| C-H | [CH2]C(=C)C1C=CCCC1[Si](C)(C)C + [H] (hydrogen atom) | 88.8 |
| C-H | C=C(C)[C]1C=CCCC1[Si](C)(C)C + [H] (hydrogen atom) | 73.7 |
| C-H | C=C(C)C1[C]=CCCC1[Si](C)(C)C + [H] (hydrogen atom) | 109.2 |
| C-H | C=C(C)C1C=[C]CCC1[Si](C)(C)C + [H] (hydrogen atom) | 108.8 |
| C-H | C=C(C)C1C=C[CH]CC1[Si](C)(C)C + [H] (hydrogen atom) | 83.8 |
| C-H | C=C(C)C1C=CC[CH]C1[Si](C)(C)C + [H] (hydrogen atom) | 96.0 |
| C-H | C=C(C)C1C=CCC[C]1[Si](C)(C)C + [H] (hydrogen atom) | 93.4 |
| C-H | [CH2][Si](C)(C)C1CCC=CC1C(=C)C + [H] (hydrogen atom) | 100.9 |

### CC(=O)Oc1cccc(OCC(C)(C)C)c1

| bond | radicals formed | bond dissociation enthalpy (kcal/mol) |
| --- | --- | --- |
| C-C | [CH3] (methyl radical) + CC(C)(C)COc1cccc(O[C]=O)c1 | 92.8 |
| C-O | C[C]=O (acetyl radical) + CC(C)(C)COc1cccc([O])c1 | 74.8 |
| C-O | CC([O])=O + CC(C)(C)COc1c[c]ccc1 | 99.8 |
| C-O | CC(=O)Oc1c[c]ccc1 + CC(C)(C)C[O] | 102.0 |
| C-O | CC(=O)Oc1cccc([O])c1 + [CH2]C(C)(C)C | 69.1 |
| C-C | [CH2]Oc1cccc(OC(C)=O)c1 + C[C](C)C (tert-butyl radical) | 86.4 |
| C-C | C[C](C)COc1cccc(OC(C)=O)c1 + [CH3] (methyl radical) | 89.0 |
| C-H | [CH2]C(=O)Oc1cccc(OCC(C)(C)C)c1 + [H] (hydrogen atom) | 98.5 |
| C-H | CC(=O)Oc1[c]ccc(OCC(C)(C)C)c1 + [H] (hydrogen atom) | 115.0 |
| C-H | CC(=O)Oc1c[c]cc(OCC(C)(C)C)c1 + [H] (hydrogen atom) | 112.9 |
| C-H | CC(=O)Oc1cc[c]c(OCC(C)(C)C)c1 + [H] (hydrogen atom) | 113.6 |
| C-H | CC(=O)Oc1cccc(O[CH]C(C)(C)C)c1 + [H] (hydrogen atom) | 97.1 |
| C-H | [CH2]C(C)(C)COc1cccc(OC(C)=O)c1 + [H] (hydrogen atom) | 102.9 |
| C-H | CC(=O)Oc1[c]c(OCC(C)(C)C)ccc1 + [H] (hydrogen atom) | 112.8 |

### COC(=O)C1(C(=O)Nc2cccnc2)CCSCN1

| bond | radicals formed | bond dissociation enthalpy (kcal/mol) |
| --- | --- | --- |
| C-O | C[O] (methoxy radical) + O=[C]C1(C(=O)Nc2cccnc2)CCSCN1 | 99.1 |
| C-N | COC(=O)C1([C]=O)CCSCN1 + [NH]c1cccnc1 | 86.9 |
| C-N | COC(=O)C1(C([NH])=O)CCSCN1 + [c]1cccnc1 | 111.7 |
| C-H | [CH2]OC(=O)C1(C(=O)Nc2cccnc2)CCSCN1 + [H] (hydrogen atom) | 100.6 |
| N-H | COC(=O)C1(C(=O)[N]c2cccnc2)CCSCN1 + [H] (hydrogen atom) | 99.8 |
| C-H | COC(=O)C1(C(=O)Nc2[c]ccnc2)CCSCN1 + [H] (hydrogen atom) | 113.2 |
| C-H | COC(=O)C1(C(=O)Nc2c[c]cnc2)CCSCN1 + [H] (hydrogen atom) | 110.1 |
| C-H | COC(=O)C1(C(=O)Nc2cc[c]nc2)CCSCN1 + [H] (hydrogen atom) | 108.3 |
| C-H | COC(=O)C1(C(=O)Nc2[c]nccc2)CCSCN1 + [H] (hydrogen atom) | 106.2 |
| C-H | COC(=O)C1(C(=O)Nc2cccnc2)[CH]CSCN1 + [H] (hydrogen atom) | 98.3 |
| N-H | COC(=O)C1(C(=O)Nc2cccnc2)CCSC[N]1 + [H] (hydrogen atom) | 93.4 |